## Computed bonds broken and formed (isolated molecules, 298.15 K, bond dissociation enthalpies in kcal/mol, from a machine-learned potential, ±0.5 kcal/mol)

C=COCC#CC + water (O) -> CC#CCOO + ethylene (C=C)
Broken: O-C in C=COCC#CC 100.9, O-H in water (O) 118.6
Formed: O-O in CC#CCOO 45.3, C-H in ethylene (C=C) 110.5
ΔH = 219.5 - 155.8 = 63.7 kcal/mol

C=COCC#N + hydrogen peroxide (OO) -> N#CO + C=COCO
Broken: C-C in C=COCC#N 113.9, O-O in hydrogen peroxide (OO) 50.1
Formed: C-O in N#CO 117.6, C-O in C=COCO 98.0
ΔH = 164.0 - 215.6 = -51.6 kcal/mol

C=COCC(=O)O + chloromethane (CCl) -> methyl vinyl ether (C=COC) + O=C(O)CCl
Broken: O-C in C=COCC(=O)O 58.0, C-Cl in chloromethane (CCl) 83.6
Formed: O-C in methyl vinyl ether (C=COC) 64.1, C-Cl in O=C(O)CCl 75.9
ΔH = 141.6 - 140.0 = 1.6 kcal/mol

C=COCC(=O)OC + hydrogen sulfide (S) -> methanethiol (CS) + C=COCC(=O)O
Broken: C-O in C=COCC(=O)OC 88.8, S-H in hydrogen sulfide (S) 90.9
Formed: C-S in methanethiol (CS) 74.4, O-H in C=COCC(=O)O 110.5
ΔH = 179.7 - 184.9 = -5.2 kcal/mol